## Conformers (computed, gas phase, atoms numbered as in the SMILES, hydrogens last, machine-learned potential, ±0.4 kJ/mol)

### O=C[C@@]12CCC[C@@H]1CCO[C@H]2/C=N\c1ccccn1

conformer,shape,energy above the lowest (kJ/mol)
1,O1-C2-C3-C4 -14°; O10-C11-C12-N13 -132°; C12-N13-C14-C15 147°; C2 on C3 equatorial; C4 on C3 axial; C6 on C7 equatorial; C12 on C11 axial,0.00
2,O1-C2-C3-C4 126°; O10-C11-C12-N13 -118°; C12-N13-C14-C15 117°; C2 on C3 axial; C4 on C3 equatorial; C6 on C7 axial; C12 on C11 equatorial,0.28
3,O1-C2-C3-C4 -31°; O10-C11-C12-N13 -118°; C12-N13-C14-C15 122°; C2 on C3 axial; C4 on C3 equatorial; C6 on C7 axial; C12 on C11 equatorial,0.46

### O=C[C@@]12CCC[C@H]1CCO[C@@H]2/C=N/c1ccccn1

conformer,shape,energy above the lowest (kJ/mol)
1,O1-C2-C3-C4 -94°; O10-C11-C12-N13 149°; C12-N13-C14-C15 150°; C2 on C3 axial; C4 on C3 equatorial; C6 on C7 equatorial; C12 on C11 axial,0.00
2,O1-C2-C3-C4 -21°; O10-C11-C12-N13 137°; C12-N13-C14-C15 152°; C2 on C3 axial; C4 on C3 equatorial; C6 on C7 equatorial; C12 on C11 axial,1.98
3,O1-C2-C3-C4 -22°; O10-C11-C12-N13 150°; C12-N13-C14-C15 158°; C2 on C3 axial; C4 on C3 equatorial; C6 on C7 equatorial; C12 on C11 axial,2.37
4,O1-C2-C3-C4 -90°; O10-C11-C12-N13 -153°; C12-N13-C14-C15 -160°; C2 on C3 axial; C4 on C3 equatorial; C6 on C7 equatorial; C12 on C11 axial,2.85
5,O1-C2-C3-C4 -21°; O10-C11-C12-N13 -125°; C12-N13-C14-C15 155°; C2 on C3 axial; C4 on C3 equatorial; C6 on C7 equatorial; C12 on C11 axial,4.82

### CC(C)[C@@H]1CCC[C@@]2(S(=O)(=O)Nc3[nH]nnc3[N+](=O)[O-])NCS[C@H]12

conformer,shape,energy above the lowest (kJ/mol)
1,C1-C2-C4-C5 -148°; C7-C8-S9-O10 173°; C8-S9-N12-C13 76°; S9-N12-C13-N14 40°; N16-C17-N18-O19 179°; hydrogen bond N12-H···O19 2.09 Å; hydrogen bond N14-H···O10 2.18 Å,0.00
2,C1-C2-C4-C5 -26°; C7-C8-S9-O10 -60°; C8-S9-N12-C13 94°; S9-N12-C13-N14 -45°; N16-C17-N18-O19 -175°; hydrogen bond N12-H···O19 2.11 Å; hydrogen bond N14-H···N21 2.03 Å,6.77
3,C1-C2-C4-C5 -150°; C7-C8-S9-O10 -65°; C8-S9-N12-C13 -155°; S9-N12-C13-N14 29°; N16-C17-N18-O19 -2°; hydrogen bond N12-H···O20 2.09 Å; hydrogen bond N14-H···O11 2.11 Å,7.57
4,C1-C2-C4-C5 -61°; C7-C8-S9-O10 177°; C8-S9-N12-C13 87°; S9-N12-C13-N14 30°; N16-C17-N18-O19 -2°; hydrogen bond N12-H···O20 2.10 Å; hydrogen bond N14-H···O10 2.10 Å,17.24